# Calculated bond lengths and angles of CN[C@@H]1[C@@H](O)[C@H]1C=O (gas phase, atoms numbered as in the SMILES, hydrogens last)

bond	length (Å)
C1-N2	1.456
N2-C3	1.426
C3-C4	1.471
C4-O5	1.377
C4-C6	1.543
C6-C7	1.459
C7=O8	1.221
C6-C3	1.536
C1-H9	1.089
C1-H10	1.087
C1-H11	1.096
N2-H12	1.011
C3-H13	1.090
C4-H14	1.079
O5-H15	0.969
C6-H16	1.079
C7-H17	1.100

angle	value (degrees)
C1-N2-C3	112.8
N2-C3-C4	118.6
N2-C3-C6	115.2
C4-C3-C6	61.7
C3-C4-O5	122.4
C3-C4-C6	61.2
O5-C4-C6	120.5
C4-C6-C7	116.6
C4-C6-C3	57.1
C7-C6-C3	117.7
C6-C7-O8	123.4